A distorted molecule, calculated positions (Å), relaxed positions (Å), forces (eV/Å, ±0.009) and work on the way back, half of force times distance (eV). Atoms in the order of the SMILES, hydrogens last

O[C@@H](S)[C@@H]1CO1

Positions:
O1 -1.620 0.623 0.001
C2 -0.503 0.283 0.833
S3 -0.879 -1.040 2.030
C4 0.760 -0.003 0.015
C5 0.836 0.486 -1.301
O6 0.424 -0.822 -1.035
H7 -1.683 -0.044 -0.664
H8 -0.378 1.115 1.462
H9 -0.685 -2.065 1.155
H10 1.616 -0.296 0.627
H11 1.942 0.554 -1.666
H12 0.211 1.131 -1.721

Relaxed positions:
O1 -1.605 0.619 0.024
C2 -0.530 0.315 0.863
S3 -0.875 -1.041 2.037
C4 0.715 -0.011 0.076
C5 0.902 0.493 -1.281
O6 0.468 -0.860 -1.046
H7 -1.688 -0.115 -0.594
H8 -0.361 1.188 1.492
H9 -0.662 -2.024 1.152
H10 1.583 -0.281 0.664
H11 1.905 0.575 -1.677
H12 0.149 1.140 -1.708

Forces:
O1 0.975 0.460 1.107
C2 -0.749 -0.347 -0.754
S3 0.256 -0.510 -0.663
C4 -1.565 -0.012 3.677
C5 6.229 -0.906 -0.720
O6 -0.327 -1.984 -1.532
H7 -0.064 -0.825 -0.651
H8 0.309 1.199 0.744
H9 -0.097 0.367 0.376
H10 -0.019 0.211 -0.357
H11 -2.130 -0.101 0.257
H12 -2.818 2.449 -1.485

Work:
O1 0.019
C2 -0.007
S3 -0.002
C4 0.147
C5 0.195
O6 0.039
H7 0.007
H8 0.058
H9 0.006
H10 -0.005
H11 0.037
H12 0.089

Sum of the work: 0.583 eV. Energy above the relaxed shape: 0.586 eV